Calculated positions (bohr) and forces (hartree/bohr, ±0.00018), distorted molecules. Atoms in the order of the SMILES, hydrogens last

## NC(=O)/C=C(\O)CC(=O)O

Energy above the relaxed shape: 0.4276 hartree

Positions:
N1 -4.352 1.059 3.470
C2 -2.555 0.184 3.213
O3 -2.335 -2.051 4.225
C4 -1.308 0.321 0.548
C5 1.008 -0.879 0.314
O6 1.792 -2.876 2.149
C7 2.779 -1.164 -1.713
C8 2.264 1.429 -3.493
O9 0.536 2.861 -3.984
O10 4.037 0.732 -5.554
H11 -4.810 2.599 2.061
H12 -6.169 0.554 4.958
H13 -1.737 1.877 -0.404
H14 0.210 -2.741 3.400
H15 2.812 -2.542 -2.294
H16 4.586 -0.505 -0.295
H17 3.348 2.069 -6.664

Forces:
N1 -0.5951 0.3554 0.0725
C2 0.4464 -0.3619 -0.1217
O3 0.0413 0.0102 0.0299
C4 0.0698 -0.0404 0.0862
C5 -0.0403 -0.0796 0.0725
O6 -0.0459 0.0648 -0.0245
C7 0.0169 0.5678 0.2415
C8 0.0182 -0.0939 -0.0688
O9 0.0382 -0.0153 0.0316
O10 -0.0455 0.0600 0.0270
H11 0.0033 -0.0420 0.0529
H12 0.0872 0.0139 -0.0601
H13 -0.0174 0.0594 -0.0505
H14 0.0159 -0.0103 -0.0134
H15 0.0212 -0.4444 -0.2117
H16 -0.0338 -0.0269 -0.0545
H17 0.0196 -0.0167 -0.0089

## O/C=C\OCB(O)O

Energy above the relaxed shape: 0.1141 hartree

Positions:
O1 6.168 0.090 0.432
C2 4.279 -2.051 0.619
C3 1.871 -1.457 0.138
O4 1.019 0.733 -1.227
C5 -1.344 0.789 -2.108
B6 -3.264 0.980 0.292
O7 -5.999 0.934 -0.196
O8 -2.641 1.203 2.774
H9 5.384 1.253 -0.245
H10 5.228 -3.734 1.191
H11 0.609 -3.312 0.070
H12 -1.402 2.516 -3.090
H13 -2.049 -0.743 -2.907
H14 -6.878 0.943 1.272
H15 -0.535 1.130 2.894

Forces:
O1 0.0750 -0.2229 0.1007
C2 0.0447 0.0977 -0.0088
C3 -0.0426 -0.0542 -0.0390
O4 0.1102 -0.0415 0.0506
C5 -0.0533 0.0590 0.0842
B6 -0.0683 0.0118 -0.0058
O7 0.0928 -0.0024 -0.0544
O8 0.0981 -0.0067 -0.0057
H9 -0.1130 0.1706 -0.0991
H10 -0.0083 -0.0069 0.0061
H11 0.0159 0.0482 0.0021
H12 -0.0125 0.0139 -0.0249
H13 -0.0175 -0.0723 -0.0603
H14 -0.0325 0.0015 0.0572
H15 -0.0887 0.0042 -0.0030

## CC#C[C@@H](C=O)/C=C/c1ccc(N)cc1

Energy above the relaxed shape: 0.0167 hartree

Positions:
C1 3.870 -1.449 -8.516
C2 1.512 -1.132 -7.120
C3 -0.441 -0.828 -5.985
C4 -2.832 -0.581 -4.631
C5 -4.254 -3.089 -4.736
O6 -6.493 -3.254 -5.101
C7 -2.554 0.068 -1.865
C8 -0.358 0.107 -0.614
C9 0.177 0.688 2.151
C10 -2.026 0.858 3.786
C11 -1.613 1.413 6.306
C12 0.839 1.783 7.224
N13 1.237 2.457 9.739
C14 2.857 1.572 5.543
C15 2.422 1.014 3.018
H16 3.496 -2.123 -10.424
H17 5.093 -2.811 -7.581
H18 4.877 0.339 -8.651
H19 -4.037 0.820 -5.547
H20 -3.069 -4.766 -4.370
H21 -4.324 0.454 -0.913
H22 1.357 -0.256 -1.675
H23 -3.943 0.556 3.147
H24 -3.200 1.558 7.590
H25 -0.134 1.901 10.932
H26 2.963 2.026 10.409
H27 4.768 1.850 6.216
H28 4.014 0.857 1.741

Forces:
C1 -0.0004 -0.0001 -0.0003
C2 0.0007 0.0000 -0.0006
C3 -0.0010 0.0002 0.0004
C4 0.0007 -0.0004 -0.0003
C5 0.0001 -0.0003 0.0003
O6 0.0001 0.0002 -0.0001
C7 0.0015 0.0014 0.0074
C8 0.0195 0.0048 0.0191
C9 -0.1559 -0.0220 -0.0610
C10 0.0337 0.0038 0.0060
C11 -0.0111 -0.0024 -0.0077
C12 0.0142 0.0002 -0.0038
N13 -0.0008 0.0004 0.0010
C14 0.0000 0.0032 0.0174
C15 0.0940 0.0119 0.0272
H16 0.0002 0.0001 0.0002
H17 0.0001 0.0000 0.0001
H18 0.0000 0.0000 0.0000
H19 0.0000 0.0002 0.0002
H20 0.0000 0.0000 0.0000
H21 -0.0004 0.0000 -0.0002
H22 -0.0001 -0.0010 -0.0037
H23 0.0038 -0.0005 -0.0040
H24 0.0000 0.0002 0.0007
H25 -0.0002 -0.0003 0.0003
H26 -0.0002 0.0000 -0.0002
H27 -0.0005 0.0001 0.0004
H28 0.0020 0.0004 0.0011